## Computed reaction enthalpies from bond strengths (gas phase, 298.15 K, bond dissociation enthalpies in kJ/mol, from a machine-learned potential, ±2 kJ/mol)

COC(=O)c1cnc(NC(C)=O)nc1 + N -> COC(N)=O + CC(=O)Nc1ncccn1
Broken: C-C in COC(=O)c1cnc(NC(C)=O)nc1 463, N-H in N 449
Formed: C-N in COC(N)=O 436, C-H in CC(=O)Nc1ncccn1 485
ΔH = 912 - 921 = -9 kJ/mol

O=C(CF)CCF + OO -> OCF + O=C(CO)CF
Broken: C-C in O=C(CF)CCF 355, O-O in OO 210
Formed: C-O in OCF 432, C-O in O=C(CO)CF 371
ΔH = 565 - 803 = -238 kJ/mol